**Enthalpies of isomers of C8H11BrO (computed, isolated molecules, 298.15 K, machine-learned potential, ±1.9 kJ/mol)**

isomer,ΔH relative to the lowest isomer listed (kJ/mol)
O=C(/C=C/C1CCC1)CBr,0
O=C(/C=C/Br)CC1CCC1,4
OCC/C=C/C=C/C=C\Br,18
O=C[C@H](Br)/C=C/C1CCC1,24
COC/C=C/C=C/C=C\Br,61
C=CO[C@H](/C=C\Br)C(=C)C,66
C=CC/C=C/[C@H](Br)OC=C,70
C=CC/C=C/O[C@H](Br)C=C,74
C=CC/C=C\OCC(=C)Br,81
C=CC[C@H](C=C)O/C=C\Br,84
C=C[C@H](O/C=C\Br)C1CC1,110
C=C(CO/C=C\Br)C1CC1,110